# Geometry, computed (isolated molecules, Å, at the energy minimum)

32
C15H13NO3
H 2.0626 -1.3901 2.4340
C -0.2767 0.3283 1.8950
H -1.5779 -0.9895 -0.0815
H -0.3811 -0.7499 2.0308
C -2.8307 0.5548 -0.8953
H 1.6528 0.5312 -3.0836
H 1.0686 -4.9113 1.3481
H -0.3066 0.8135 2.8673
N 1.6015 -3.2476 1.9640
H 2.2602 -1.8900 -3.0363
C -3.2291 1.8832 -0.7978
C 1.6729 -0.0262 -2.1574
C 2.0049 -1.3700 -2.1243
H -1.3299 2.8209 1.8483
O 0.8848 2.6902 -2.0900
C 0.9915 2.0873 -1.0440
C 2.0195 -2.0561 -0.9139
H -3.9558 2.2819 -1.4911
C 1.7985 -2.0341 1.6051
C -1.7542 2.1863 1.0804
C 1.3612 -0.0429 0.2311
C -1.3455 0.8561 0.9872
H -3.0033 3.7311 0.2727
O 1.2178 -4.0748 0.9017
H -3.2456 -0.0807 -1.6645
C 1.3461 0.6487 -0.9808
C -1.8935 0.0435 -0.0041
C -2.6927 2.6990 0.1938
H 2.2924 -3.0983 -0.8858
H 0.8356 2.5893 -0.0814
O 1.0481 0.6204 1.3915
C 1.7036 -1.4042 0.2809
SMILES: O=Cc1cccc(/C=N\O)c1OCc1ccccc1